## Reaction energies, calculated (isolated molecules, 298.15 K, ±0.04 eV)

reaction: type; reaction enthalpy (eV); Gibbs energy of reaction (eV)
CCOC1CCC(OCc2ccccc2)CC1 + chlorine, ClCl ⇌ CCOC1CCC(Cl)(OCc2ccccc2)CC1 + hydrogen chloride, Cl: chlorination of a saturated carbon; -1.536; -1.498
CCOC1CCC(OCc2ccccc2)CC1 + chlorine, ClCl ⇌ CCOC1CCC(OCc2ccccc2)CC1Cl + hydrogen chloride, Cl: chlorination of a saturated carbon; -1.332; -1.304
CCOC1CCC(OCc2ccccc2)CC1 + nitric acid, O[N+](=O)[O-] ⇌ CCOC1CCC(OCc2ccc([N+](=O)[O-])cc2)CC1 + water, O: nitration of the aromatic ring with nitric acid; -1.334; -1.288
CCOC1CCC(OCc2ccccc2)CC1 + chlorine, ClCl ⇌ CCOC1CCC(OCc2ccc(Cl)cc2)CC1 + hydrogen chloride, Cl: chlorination of the aromatic ring; -1.279; -1.263
CCOC1CCC(OCc2ccccc2)CC1 + nitric acid, O[N+](=O)[O-] ⇌ CCOC1CCC(OCc2cccc([N+](=O)[O-])c2)CC1 + water, O: nitration of the aromatic ring with nitric acid; -1.311; -1.233
CCOC1CCC(OCc2ccccc2)CC1 + methane, C ⇌ CCOC1CCC(OC)CC1 + toluene, Cc1ccccc1: exchange of groups with methane; 0.217; 0.043
CCOC1CCC(OCc2ccccc2)CC1 + chlorine, ClCl ⇌ CCOC1CCC(OCc2ccccc2Cl)CC1 + hydrogen chloride, Cl: chlorination of the aromatic ring; -1.301; -1.266
Nc1cc[nH]c(=O)n1 + chlorine, ClCl ⇌ Nc1cc(Cl)[nH]c(=O)n1 + hydrogen chloride, Cl: chlorination of the aromatic ring; -1.222; -1.207
Nc1cc[nH]c(=O)n1 + nitric acid, O[N+](=O)[O-] ⇌ Nc1nc(=O)[nH]cc1[N+](=O)[O-] + water, O: nitration of the aromatic ring with nitric acid; -1.288; -1.212
Nc1cc[nH]c(=O)n1 + nitric acid, O[N+](=O)[O-] ⇌ Nc1cc([N+](=O)[O-])[nH]c(=O)n1 + water, O: nitration of the aromatic ring with nitric acid; -1.115; -1.068
Nc1cc[nH]c(=O)n1 + chlorine, ClCl ⇌ Nc1nc(=O)[nH]cc1Cl + hydrogen chloride, Cl: chlorination of the aromatic ring; -1.160; -1.158
NC(=O)COC(=O)c1cccc(C(=O)O)c1 + chlorine, ClCl ⇌ NC(=O)C(Cl)OC(=O)c1cccc(C(=O)O)c1 + hydrogen chloride, Cl: chlorination of a saturated carbon; -1.116; -1.039
NC(=O)COC(=O)c1cccc(C(=O)O)c1 + water, O ⇌ NC(=O)CO + O=C(O)c1cccc(C(=O)O)c1: hydrolysis of the C(=O)-O bond; 0.080; 0.018
NC(=O)COC(=O)c1cccc(C(=O)O)c1 + methanol, CO ⇌ COC(=O)c1cccc(C(=O)OCC(N)=O)c1 + water, O: esterification with methanol; -0.202; -0.111
NC(=O)COC(=O)c1cccc(C(=O)O)c1 + chlorine, ClCl ⇌ NC(=O)COC(=O)c1cccc(C(=O)O)c1Cl + hydrogen chloride, Cl: chlorination of the aromatic ring; -0.816; -0.775
NC(=O)COC(=O)c1cccc(C(=O)O)c1 + chlorine, ClCl ⇌ NC(=O)COC(=O)c1cc(C(=O)O)ccc1Cl + hydrogen chloride, Cl: chlorination of the aromatic ring; -1.071; -1.031
NC(=O)COC(=O)c1cccc(C(=O)O)c1 + nitric acid, O[N+](=O)[O-] ⇌ NC(=O)COC(=O)c1cc(C(=O)O)cc([N+](=O)[O-])c1 + water, O: nitration of the aromatic ring with nitric acid; -1.176; -1.110
NC(=O)COC(=O)c1cccc(C(=O)O)c1 ⇌ NC(=O)COC(=O)c1ccccc1 + carbon dioxide, O=C=O: loss of carbon dioxide; -0.182; -0.618
NC(=O)COC(=O)c1cccc(C(=O)O)c1 + water, O ⇌ ammonia, N + O=C(O)COC(=O)c1cccc(C(=O)O)c1: hydrolysis of the C(=O)-N bond; 0.106; 0.140